Computed bond lengths and angles (gas phase, atoms numbered as in the SMILES, hydrogens last)

**CCOc1ccc(/C=C/C2(O)CCC2)nn1**

bond: length (Å)
C1-C2: 1.507
C2-O3: 1.437
O3-C4: 1.340
C4:C5: 1.408
C5:C6: 1.362
C6:C7: 1.413
C7-C8: 1.465
C8=C9: 1.336
C9-C10: 1.497
C10-O11: 1.405
C10-C12: 1.545
C12-C13: 1.544
C13-C14: 1.544
C7:N15: 1.328
N15:N16: 1.342
N16:C4: 1.316
C14-C10: 1.555

angle: value (degrees)
C1-C2-O3: 106.7
C2-O3-C4: 116.6
O3-C4-C5: 116.7
O3-C4-N16: 119.6
C5-C4-N16: 123.7
C4-C5-C6: 116.6
C5-C6-C7: 118.2
C6-C7-C8: 123.7
C6-C7-N15: 121.7
C8-C7-N15: 114.6
C7-C8-C9: 125.7
C8-C9-C10: 124.5
C9-C10-O11: 113.2
C9-C10-C12: 112.1

**CCOc1ccc(/C=C\C2(O)CCC2)nn1**

bond: length (Å)
C1-C2: 1.506
C2-O3: 1.438
O3-C4: 1.337
C4:C5: 1.408
C5:C6: 1.363
C6:C7: 1.413
C7-C8: 1.466
C8=C9: 1.341
C9-C10: 1.512
C10-O11: 1.404
C10-C12: 1.537
C12-C13: 1.544
C13-C14: 1.544
C7:N15: 1.327
N15:N16: 1.341
N16:C4: 1.317
C14-C10: 1.555

angle: value (degrees)
C1-C2-O3: 106.7
C2-O3-C4: 116.8
O3-C4-C5: 116.8
O3-C4-N16: 119.5
C5-C4-N16: 123.6
C4-C5-C6: 116.5
C5-C6-C7: 118.5
C6-C7-C8: 119.8
C6-C7-N15: 121.2
C8-C7-N15: 118.9
C7-C8-C9: 127.6
C8-C9-C10: 127.5
C9-C10-O11: 111.8
C9-C10-C12: 111.6

**CCOc1ccc(/C=C/c2ccncc2)cc1**

bond: length (Å)
C1-C2: 1.508
C2-O3: 1.422
O3-C4: 1.356
C4:C5: 1.391
C5:C6: 1.394
C6:C7: 1.393
C7-C8: 1.460
C8=C9: 1.343
C9-C10: 1.462
C10:C11: 1.396
C11:C12: 1.389
C12:N13: 1.334
N13:C14: 1.338
C14:C15: 1.386
C7:C16: 1.405
C16:C17: 1.379
C17:C4: 1.400
C15:C10: 1.399

angle: value (degrees)
C1-C2-O3: 107.3
C2-O3-C4: 117.5
O3-C4-C5: 124.8
O3-C4-C17: 115.6
C5-C4-C17: 119.6
C4-C5-C6: 119.2
C5-C6-C7: 122.1
C6-C7-C8: 119.1
C6-C7-C16: 117.6
C8-C7-C16: 123.4
C7-C8-C9: 126.6
C8-C9-C10: 125.3
C9-C10-C11: 119.6
C9-C10-C15: 123.9